# Tautomers (calculated, isolated molecules, 298.15 K, ±1.2 to 3 kJ/mol)

| tautomer A | tautomer B | ΔH (A to B) (kJ/mol) | ΔG (A to B) (kJ/mol) |
| --- | --- | --- | --- |
| C=C(O)NCCC(CC)CC(F)(F)F | CCC(CCNC(C)=O)CC(F)(F)F | -111.2 | -113.5 |
| CCC(CCN=C(C)O)CC(F)(F)F | CCC(CCNC(C)=O)CC(F)(F)F | -57.9 | -60.4 |
| C=CN1CCC(NC(=C)O)CC1 | C=CN1CCC(NC(C)=O)CC1 | -104.9 | -109.0 |
| C=CN1CCC(N=C(C)O)CC1 | C=CN1CCC(NC(C)=O)CC1 | -56.7 | -59.3 |
| S=CCC1CO1 | SC=CC1CO1 | -7.3 | -8.2 |
| C=C(O)NN1CCN=N1 | CC(=O)NN1CCN=N1 | -96.1 | -98.0 |
| CC(O)=NN1CCN=N1 | CC(=O)NN1CCN=N1 | -20.1 | -23.5 |
| N=C(O)C=CN | N=CCC(N)=O | -33.0 | -34.4 |
| NC=CC(N)=O | N=CCC(N)=O | 26.7 | 28.1 |
| N=CCC(=N)O | N=CCC(N)=O | -55.1 | -55.9 |
| N=CC=C(N)O | N=CCC(N)=O | -23.8 | -28.5 |
| N#CC=C1NC=CC=C1C1CC1 | N#CCc1ncccc1C1CC1 | -40.5 | -40.7 |
| CC(=O)OC=C(O)OCC#N | CC(=O)OCC(=O)OCC#N | -104.6 | -106.1 |
| C=C(O)OC=C(O)OCC#N | CC(=O)OCC(=O)OCC#N | -214.9 | -215.7 |
| C=C(O)OCC(=O)OCC#N | CC(=O)OCC(=O)OCC#N | -115.2 | -117.6 |
| CC(C)=C1C=CC(Br)=CN1 | CC(C)c1ccc(Br)cn1 | -98.1 | -93.8 |
| C=C(O)OC=C(O)N=[N+]=[N-] | CC(=O)OCC(=O)N=[N+]=[N-] | -190.4 | -190.7 |
| C=C(O)OCC(=O)N=[N+]=[N-] | CC(=O)OCC(=O)N=[N+]=[N-] | -114.3 | -118.2 |
| CC(=O)OC=C(O)N=[N+]=[N-] | CC(=O)OCC(=O)N=[N+]=[N-] | -84.5 | -81.9 |
| C#CC1CC(N=C(C)O)CCC1=O | C#CC1CC(NC(C)=O)CCC1=O | -52.5 | -54.4 |
| C#CC1=C(O)CCC(N=C(C)O)C1 | C#CC1CC(NC(C)=O)CCC1=O | -55.0 | -56.9 |
| C#CC1CC(NC(=C)O)CCC1=O | C#CC1CC(NC(C)=O)CCC1=O | -107.4 | -110.5 |
| C#CC1=C(O)CCC(NC(C)=O)C1 | C#CC1CC(NC(C)=O)CCC1=O | -2.4 | -2.6 |
| C=C(O)OCNCC(=N)O | CC(=O)OCNCC(N)=O | -163.9 | -167.3 |
| CC(=O)OCNCC(=N)O | CC(=O)OCNCC(N)=O | -56.8 | -57.1 |
| C=C(O)OCNCC(N)=O | CC(=O)OCNCC(N)=O | -106.9 | -113.6 |
| C=C(O)OCNC=C(N)O | CC(=O)OCNCC(N)=O | -213.1 | -217.7 |
| C=C(O)N=c1cc(C#N)o[nH]1 | CC(=O)Nc1cc(C#N)on1 | -169.8 | -173.7 |
| C=C(O)Nc1cc(C#N)on1 | CC(=O)Nc1cc(C#N)on1 | -101.6 | -103.8 |
| CC(=O)N=c1cc(C#N)o[nH]1 | CC(=O)Nc1cc(C#N)on1 | -74.7 | -75.5 |
| CC(O)=Nc1cc(C#N)on1 | CC(=O)Nc1cc(C#N)on1 | -27.7 | -31.9 |